Reaction thermochemistry, computed (isolated molecules, 298.15 K, machine-learned potential, ±3 kJ/mol):

| reaction | heat of reaction (kJ/mol) | ΔG (kJ/mol) |
| --- | --- | --- |
| COc1cnc([N+](=O)[O-])cn1 + chlorine, ClCl → COc1ncc([N+](=O)[O-])nc1Cl + hydrogen chloride, Cl | -116 | -114 |
| CP(C)(=O)C1CC(Cl)CO1 + chlorine, ClCl → CP(=O)(CCl)C1CC(Cl)CO1 + hydrogen chloride, Cl | -102 | -99 |
| C=CCCS(=O)(=O)C=C + water, O → C=CCCS(=O)(=O)CCO | -53 | -5 |
| COC(=O)CC(CF)N=O + methane, C → CCF + COC(=O)CCN=O | 12 | 3 |